## Enthalpies of homolysis of O=C(CCO)SCBr (computed, isolated molecules, 298.15 K, from a machine-learned potential, ±1.9 kJ/mol)

bond: radicals formed | enthalpy of homolysis (kJ/mol)
C-C: O=[C]SCBr + [CH2]CO | 356.7
C-C: [CH2]C(=O)SCBr + [CH2]O | 349.3
C-O: [CH2]CC(=O)SCBr + hydroxyl radical ([OH]) | 401.8
C-S: O=[C]CCO + [S]CBr | 317.4
C-S: O=C([S])CCO + [CH2]Br | 312.5
C-Br: [CH2]SC(=O)CCO + bromine atom ([Br]) | 259.8
C-H: O=C([CH]CO)SCBr + hydrogen atom ([H]) | 395.5
C-H: O=C(C[CH]O)SCBr + hydrogen atom ([H]) | 396.1
O-H: [O]CCC(=O)SCBr + hydrogen atom ([H]) | 449.3
C-H: O=C(CCO)S[CH]Br + hydrogen atom ([H]) | 399.1